Reaction energies (computed, isolated molecules, 298.15 K, machine-learned potential, ±0.6 kcal/mol)

| reaction | ΔH (kcal/mol) |
| --- | --- |
| C#Cc1nncnc1OCCS(C)(=O)=O + C -> C#C + Cc1nncnc1OCCS(C)(=O)=O | 2.6 |
| C#Cc1nncnc1OCCS(C)(=O)=O + C -> C#Cc1nncnc1OC + CCS(C)(=O)=O | 4.5 |
| C#Cc1nncnc1OCCS(C)(=O)=O + [H][H] -> C=Cc1nncnc1OCCS(C)(=O)=O | -44.5 |
| C#Cc1nncnc1OCCS(C)(=O)=O + ClCl -> C#Cc1nncnc1OC(Cl)CS(C)(=O)=O + Cl | -26.6 |
| C#Cc1nncnc1OCCS(C)(=O)=O + O[N+](=O)[O-] -> C#Cc1nnc([N+](=O)[O-])nc1OCCS(C)(=O)=O + O | -22.3 |
| C#Cc1nncnc1OCCS(C)(=O)=O + ClCl -> C#Cc1nncnc1OCCS(=O)(=O)CCl + Cl | -24.0 |
| C#Cc1nncnc1OCCS(C)(=O)=O + ClCl -> C#Cc1nnc(Cl)nc1OCCS(C)(=O)=O + Cl | -28.3 |
| C#Cc1nnco1 + [H][H] -> C=Cc1nnco1 | -47.5 |
| C#Cc1nnco1 + O[N+](=O)[O-] -> C#Cc1nnc([N+](=O)[O-])o1 + O | -14.8 |
| C#Cc1nnco1 + ClCl -> C#Cc1nnc(Cl)o1 + Cl | -24.1 |
| C#Cc1nnco1 + C -> C#C + Cc1nnco1 | -0.2 |
| C#Cc1nncs1 + ClCl -> C#Cc1nnc(Cl)s1 + Cl | -25.1 |
| C#Cc1nncs1 + [H][H] -> C=Cc1nncs1 | -45.7 |
| C#Cc1nncs1 + O[N+](=O)[O-] -> C#Cc1nnc([N+](=O)[O-])s1 + O | -19.3 |
| C#Cc1nncs1 + C -> C#C + Cc1nncs1 | 2.4 |
| C#Cc1nnncc1[N+](=O)[O-] + ClCl -> C#Cc1nnnc(Cl)c1[N+](=O)[O-] + Cl | -25.6 |
| C#Cc1nnncc1[N+](=O)[O-] + 3 [H][H] -> C#Cc1nnncc1N + 2 O | -125.3 |
| C#Cc1nnncc1[N+](=O)[O-] + [H][H] -> C=Cc1nnncc1[N+](=O)[O-] | -47.1 |
| C#Cc1nnncc1[N+](=O)[O-] + O[N+](=O)[O-] -> C#Cc1nnnc([N+](=O)[O-])c1[N+](=O)[O-] + O | -16.5 |
| C#Cc1nnncc1[N+](=O)[O-] + C -> C#C + Cc1nnncc1[N+](=O)[O-] | -0.6 |
| C#Cc1nnnn1CO + ClCl -> C#Cc1nnnn1C(O)Cl + Cl | -28.0 |
| C#Cc1nnnn1CO -> C#Cc1nnnn1C=O + [H][H] | 17.7 |
| C#Cc1nnnn1CO + [H][H] -> C=Cc1nnnn1CO | -45.3 |
| C#Cc1nnnn1CO + C -> C#C + Cc1nnnn1CO | 1.5 |
| C#Cc1nnno1 + C -> C#C + Cc1nnno1 | -2.0 |
| C#Cc1nnno1 + [H][H] -> C=Cc1nnno1 | -48.0 |